# Conformers of CS(=O)(=O)[C@H]1CN[C@@H]2CCC[C@H](/N=C/[C@@H]3CCCSCC3)[C@@H]2C1 (computed, gas phase, atoms numbered as in the SMILES, hydrogens last, machine-learned potential, ±0.1 kcal/mol)

| conformer | shape | energy above the lowest (kcal/mol) |
| --- | --- | --- |
| 1 | C1-S2-C5-C6 60°; C11-C12-N13-C14 143°; N13-C14-C15-C16 -116° | 0.00 |
| 2 | C1-S2-C5-C6 -74°; C11-C12-N13-C14 125°; N13-C14-C15-C16 -119° | 1.42 |
| 3 | C1-S2-C5-C6 170°; C11-C12-N13-C14 135°; N13-C14-C15-C16 123° | 2.29 |
| 4 | C1-S2-C5-C6 74°; C11-C12-N13-C14 116°; N13-C14-C15-C16 1°; hydrogen bond N7-H···O3 2.23 Å | 2.58 |
| 5 | C1-S2-C5-C6 61°; C11-C12-N13-C14 -14°; N13-C14-C15-C16 113° | 2.66 |